Conformers, computed (isolated molecules, atoms numbered as in the SMILES, hydrogens last, ±0.4 kJ/mol)

CC(C)[C@H]1C[C@@H]2CCCCO[C@]2(Cc2nc[nH]n2)C1:

conformer	shape	ΔE (kJ/mol)
1	C1-C2-C4-C5 56°; O11-C12-C13-C14 -49°; C12-C13-C14-N15 89°	0.00
2	C1-C2-C4-C5 56°; O11-C12-C13-C14 -52°; C12-C13-C14-N15 -85°	0.00
3	C1-C2-C4-C5 179°; O11-C12-C13-C14 -180°; C12-C13-C14-N15 -87°	5.30
4	C1-C2-C4-C5 60°; O11-C12-C13-C14 178°; C12-C13-C14-N15 -88°	7.48
5	C1-C2-C4-C5 172°; O11-C12-C13-C14 68°; C12-C13-C14-N15 -100°	10.91

O=C(N[SiH3])Nc1ccncc1:

conformer	shape	ΔE (kJ/mol)
1	O1-C2-N3-Si4 0°; O1-C2-N5-C6 1°; C2-N5-C6-C7 176°	0.00
2	O1-C2-N3-Si4 -1°; O1-C2-N5-C6 -175°; C2-N5-C6-C7 37°	4.57
3	O1-C2-N3-Si4 -156°; O1-C2-N5-C6 3°; C2-N5-C6-C7 -171°	8.26
4	O1-C2-N3-Si4 -139°; O1-C2-N5-C6 -132°; C2-N5-C6-C7 -176°	24.23

CP(C)c1ccc(-c2ccc(C#N)cc2)[nH]1:

conformer	shape	ΔE (kJ/mol)
1	C1-P2-C4-C5 -49°; C6-C7-C8-C9 -160°	0.00
2	C1-P2-C4-C5 -57°; C6-C7-C8-C9 22°	9.37

C=C[C@@H]1C=C[C@@H](c2ccncc2)C=C1:

conformer	shape	ΔE (kJ/mol)
1	C1-C2-C3-C4 -118°; C5-C6-C7-C8 62°	0.00
2	C1-C2-C3-C4 13°; C5-C6-C7-C8 -118°	3.12

Cc1ccc([C@H]2O[C@@H]2Cc2ccccc2)cc1:

conformer	shape	ΔE (kJ/mol)
1	C4-C5-C6-O7 -19°; O7-C8-C9-C10 -52°; C8-C9-C10-C11 75°	0.00
2	C4-C5-C6-O7 -18°; O7-C8-C9-C10 -161°; C8-C9-C10-C11 -84°	1.44
3	C4-C5-C6-O7 164°; O7-C8-C9-C10 -161°; C8-C9-C10-C11 92°	1.45
4	C4-C5-C6-O7 165°; O7-C8-C9-C10 -162°; C8-C9-C10-C11 92°	1.51
5	C4-C5-C6-O7 -19°; O7-C8-C9-C10 -166°; C8-C9-C10-C11 27°	2.47

COC(CN)(C[N+](=O)[O-])OC:

conformer	shape	ΔE (kJ/mol)
1	C1-O2-C3-C4 -179°; O2-C3-C4-N5 -176°; C3-C4-N5-H17 -152°; O2-C3-C6-N7 57°; C3-C6-N7-O8 82°	0.00
2	C1-O2-C3-C4 -58°; O2-C3-C4-N5 79°; C3-C4-N5-H17 176°; O2-C3-C6-N7 -170°; C3-C6-N7-O8 -89°	9.83
3	C1-O2-C3-C4 50°; O2-C3-C4-N5 167°; C3-C4-N5-H17 73°; O2-C3-C6-N7 -80°; C3-C6-N7-O8 -156°	12.34
4	C1-O2-C3-C4 -178°; O2-C3-C4-N5 172°; C3-C4-N5-H17 -38°; O2-C3-C6-N7 -107°; C3-C6-N7-O8 83°	14.67
5	C1-O2-C3-C4 -59°; O2-C3-C4-N5 -50°; C3-C4-N5-H17 68°; O2-C3-C6-N7 77°; C3-C6-N7-O8 -82°	19.25